Deprotonation enthalpies (computed, isolated molecules, 298.15 K, ±1.8 kJ/mol)

N#CCSCC(N)=O:

ion formed	atom	deprotonation enthalpy (kJ/mol)
N#C[CH-]SCC(N)=O	C	1443.0
N#CCSCC([NH-])=O	N	1444.9
N#CCS[CH-]C(N)=O	C	1456.7

N#CCSCC=O:

ion formed	atom	deprotonation enthalpy (kJ/mol)
N#CCS[CH-]C=O	C	1426.6
N#C[CH-]SCC=O	C	1458.4

N#CCSCCN:

ion formed	atom	deprotonation enthalpy (kJ/mol)
N#C[CH-]SCCN	C	1485.4